Conformers (calculated, gas phase, atoms numbered as in the SMILES, hydrogens last, ±0.1 kcal/mol):

CCCNC(=O)[C@@H](N)CN:

conformer: shape | ΔE (kcal/mol)
1: C1-C2-C3-N4 -60°; C2-C3-N4-C5 102°; C3-N4-C5-O6 3°; N4-C5-C7-N8 22°; C5-C7-N8-H20 85°; hydrogen bond N4-H···N8 2.13 Å | 0.00
2: C1-C2-C3-N4 -179°; C2-C3-N4-C5 86°; C3-N4-C5-O6 3°; N4-C5-C7-N8 24°; C5-C7-N8-H20 85°; hydrogen bond N4-H···N8 2.15 Å | 0.29
3: C1-C2-C3-N4 -177°; C2-C3-N4-C5 83°; C3-N4-C5-O6 4°; N4-C5-C7-N8 -13°; C5-C7-N8-H20 -84° | 1.26
4: C1-C2-C3-N4 -63°; C2-C3-N4-C5 104°; C3-N4-C5-O6 1°; N4-C5-C7-N8 27°; C5-C7-N8-H20 -165°; hydrogen bond N10-H···O6 2.19 Å | 2.69
5: C1-C2-C3-N4 178°; C2-C3-N4-C5 -84°; C3-N4-C5-O6 -4°; N4-C5-C7-N8 -170°; C5-C7-N8-H20 -38°; hydrogen bond N4-H···N10 2.03 Å | 2.79

CS(=O)(=O)[C@@H]1C=CC1:

conformer: shape; ΔE (kcal/mol)
1: C1-S2-C5-C6 45°; 0.00
2: C1-S2-C5-C6 173°; 0.04

COCC=C=CCCOC:

conformer: shape | ΔE (kcal/mol)
1: C1-O2-C3-C4 70°; O2-C3-C4-C5 -120°; C5-C6-C7-C8 118°; C6-C7-C8-O9 63°; C7-C8-O9-C10 -179° | 0.00
2: C1-O2-C3-C4 -69°; O2-C3-C4-C5 122°; C5-C6-C7-C8 118°; C6-C7-C8-O9 63°; C7-C8-O9-C10 -178° | 0.02
3: C1-O2-C3-C4 -176°; O2-C3-C4-C5 -124°; C5-C6-C7-C8 -122°; C6-C7-C8-O9 -62°; C7-C8-O9-C10 179° | 0.59
4: C1-O2-C3-C4 177°; O2-C3-C4-C5 123°; C5-C6-C7-C8 1°; C6-C7-C8-O9 -179°; C7-C8-O9-C10 -179° | 0.65
5: C1-O2-C3-C4 178°; O2-C3-C4-C5 125°; C5-C6-C7-C8 120°; C6-C7-C8-O9 63°; C7-C8-O9-C10 -176° | 0.73

O=C(c1ccnc2ccccc12)[C@@H](c1csnn1)[C@@H]1CNCOC1:

1: O1-C2-C3-C4 -140°; O1-C2-C13-C14 -132°; C2-C13-C14-C15 43°; C2-C13-C19-C20 -72°; C13 on C19 equatorial | 0.00
2: O1-C2-C3-C4 138°; O1-C2-C13-C14 -44°; C2-C13-C14-C15 34°; C2-C13-C19-C20 62°; C13 on C19 equatorial | 0.36
3: O1-C2-C3-C4 92°; O1-C2-C13-C14 133°; C2-C13-C14-C15 81°; C2-C13-C19-C20 175°; C13 on C19 equatorial | 0.84
4: O1-C2-C3-C4 -140°; O1-C2-C13-C14 -124°; C2-C13-C14-C15 38°; C2-C13-C19-C20 63°; C13 on C19 equatorial | 1.58
5: O1-C2-C3-C4 46°; O1-C2-C13-C14 -156°; C2-C13-C14-C15 47°; C2-C13-C19-C20 -66°; C13 on C19 equatorial | 1.59

O=C(c1ccnc2ccccc12)[C@@H](c1csnn1)[C@H]1CNCOC1:

1: O1-C2-C3-C4 147°; O1-C2-C13-C14 -78°; C2-C13-C14-C15 60°; C2-C13-C19-C20 61°; C13 on C19 equatorial | 0.00
2: O1-C2-C3-C4 134°; O1-C2-C13-C14 -32°; C2-C13-C14-C15 39°; C2-C13-C19-C20 169°; C13 on C19 equatorial | 1.42
3: O1-C2-C3-C4 77°; O1-C2-C13-C14 -117°; C2-C13-C14-C15 -132°; C2-C13-C19-C20 71°; C13 on C19 axial | 1.51
4: O1-C2-C3-C4 139°; O1-C2-C13-C14 -42°; C2-C13-C14-C15 32°; C2-C13-C19-C20 -62°; C13 on C19 equatorial | 1.78

C[C@@H]([SiH3])C(=O)O:

1: C1-C2-C4-O5 -20°; C2-C4-O6-H14 178° | 0.00
2: C1-C2-C4-O5 153°; C2-C4-O6-H14 3° | 6.15
3: C1-C2-C4-O5 -101°; C2-C4-O6-H14 1° | 6.74